Conformers of CN(C)[C@]1(C)CSS[C@H]1NS(=O)(=O)C(=O)c1nnon1 (calculated, gas phase, atoms numbered as in the SMILES, hydrogens last, ±0.4 kJ/mol):

conformer: shape | energy above the lowest (kJ/mol)
- 1: C1-N2-C4-C5 169°; S8-C9-N10-S11 -143°; C9-N10-S11-O12 36°; N10-S11-C14-O15 133°; S11-C14-C16-N17 -176° | 0.00
- 2: C1-N2-C4-C5 168°; S8-C9-N10-S11 -143°; C9-N10-S11-O12 172°; N10-S11-C14-O15 133°; S11-C14-C16-N17 10° | 0.51
- 3: C1-N2-C4-C5 169°; S8-C9-N10-S11 -151°; C9-N10-S11-O12 32°; N10-S11-C14-O15 -45°; S11-C14-C16-N17 19° | 8.03
- 4: C1-N2-C4-C5 -39°; S8-C9-N10-S11 -94°; C9-N10-S11-O12 -176°; N10-S11-C14-O15 -127°; S11-C14-C16-N17 174° | 25.30